# Calculated isomers (gas phase, 298.15 K)

## C10H14O2S (±0.2 kcal/mol)

isomer	ΔH relative to the lowest isomer listed (kcal/mol)
C#CC[C@@]12OCC[C@@H]1[C@@H](O)CCS2	0.0
C#CC[C@@]12OCC[C@H]1[C@@H](O)CCS2	7.6
C#CC[C@@]12OCC[C@@H]1[C@H](O)CCS2	1.5
C#CC[C@@]12OCC[C@H]1[C@H](O)CCS2	7.7

## C9H8N6O5 (±0.3 kcal/mol)

isomer	ΔH relative to the lowest isomer listed (kcal/mol)
COc1noc(C(=O)O[C@@H](O)/N=C/c2cncnn2)n1	0.0
COc1noc(C(=O)O[C@@H](O)/N=C\c2cncnn2)n1	5.5

## C13H24O2 (±0.2 kcal/mol)

isomer	ΔH relative to the lowest isomer listed (kcal/mol)
CCC[C@@H](C)[C@@H]1C[C@@H](C(C)=O)CCCO1	0.0
CCC[C@@H](C)[C@H]1C[C@@H](C(C)=O)CCCO1	0.4
CCC[C@@H](C)[C@@H]1C[C@H](C(C)=O)CCCO1	0.8
CCC[C@@H](C)[C@H]1C[C@H](C(C)=O)CCCO1	0.2

## C11H18N3O2PS (±0.3 kcal/mol)

isomer	ΔH relative to the lowest isomer listed (kcal/mol)
CCO[C@@H]1CC[C@H]1C(=O)Nc1nnsc1P(C)C	0.0
CCO[C@@H]1CC[C@@H]1C(=O)Nc1nnsc1P(C)C	2.8

## C11H19N3O2Si (±0.7 kcal/mol)

isomer	ΔH relative to the lowest isomer listed (kcal/mol)
COc1cn(C)c([C@@H](N)[Si](C)(C)CC#N)c1O	0.0
C#CCN(CC)c1oncc1[Si@@](C)(CN)CO	63.9

## C6H6N2O2 (±0.5 kcal/mol)

isomer	ΔH relative to the lowest isomer listed (kcal/mol)
CC(=O)c1cc(O)cnn1	0.0
C=COc1nc(C=C)no1	33.0